Computed effects of one substituent (gas phase, 298.15 K, from a machine-learned potential, ±0.5 kcal/mol)

Bond dissociation enthalpy:

substituent: molecule, product, bond dissociation enthalpy (kcal/mol)
H: NC(=O)Cc1ccccc1, NC(=O)Cc1[c]cccc1 + [H], 112.8
dimethylphosphino: CP(C)c1cccc(CC(N)=O)c1, CP(C)c1cc[c]c(CC(N)=O)c1 + [H], 112.9
aminomethyl: NCc1cccc(CC(N)=O)c1, NCc1cc[c]c(CC(N)=O)c1 + [H], 113.0
methylsulfinyl: CS(=O)c1cccc(CC(N)=O)c1, CS(=O)c1cc[c]c(CC(N)=O)c1 + [H], 113.2
vinyl: C=Cc1cccc(CC(N)=O)c1, C=Cc1cc[c]c(CC(N)=O)c1 + [H], 113.2
propynyl: CC#Cc1cccc(CC(N)=O)c1, CC#Cc1cc[c]c(CC(N)=O)c1 + [H], 113.2
2-furyl: NC(=O)Cc1cccc(-c2ccco2)c1, NC(=O)Cc1[c]ccc(-c2ccco2)c1 + [H], 113.4
nitrosooxy: NC(=O)Cc1cccc(ON=O)c1, NC(=O)Cc1[c]ccc(ON=O)c1 + [H], 113.7
mercapto: NC(=O)Cc1cccc(S)c1, NC(=O)Cc1[c]ccc(S)c1 + [H], 113.7
fluoro: NC(=O)Cc1cccc(F)c1, NC(=O)Cc1[c]ccc(F)c1 + [H], 113.8
dimethylamino: CN(C)c1cccc(CC(N)=O)c1, CN(C)c1cc[c]c(CC(N)=O)c1 + [H], 113.9

cyclopropyl: O=C(OCC1CC1)C(O)F, [O]C(F)C(=O)OCC1CC1 + [H], 108.5
amino: NCOC(=O)C(O)F, NCOC(=O)C([O])F + [H], 108.5
aminomethyl: NCCOC(=O)C(O)F, NCCOC(=O)C([O])F + [H], 108.5
tert-butyl: CC(C)(C)COC(=O)C(O)F, CC(C)(C)COC(=O)C([O])F + [H], 108.5
ethyl: CCCOC(=O)C(O)F, CCCOC(=O)C([O])F + [H], 108.6
vinyl: C=CCOC(=O)C(O)F, C=CCOC(=O)C([O])F + [H], 108.7
benzyl: O=C(OCCc1ccccc1)C(O)F, [O]C(F)C(=O)OCCc1ccccc1 + [H], 108.7
acetyl: CC(=O)COC(=O)C(O)F, CC(=O)COC(=O)C([O])F + [H], 108.7
acetamido: CC(=O)NCOC(=O)C(O)F, CC(=O)NCOC(=O)C([O])F + [H], 108.7
hydroxymethyl: O=C(OCCO)C(O)F, [O]C(F)C(=O)OCCO + [H], 108.8
hydroxy: O=C(OCO)C(O)F, [O]C(F)C(=O)OCO + [H], 108.8
ethynyl: C#CCOC(=O)C(O)F, C#CCOC(=O)C([O])F + [H], 108.9
methylthio: CSCOC(=O)C(O)F, CSCOC(=O)C([O])F + [H], 108.9
fluoro: O=C(OCF)C(O)F, [O]C(F)C(=O)OCF + [H], 109.0
chloro: O=C(OCCl)C(O)F, [O]C(F)C(=O)OCCl + [H], 109.0
nitro: O=C(OC[N+](=O)[O-])C(O)F, [O]C(F)C(=O)OC[N+](=O)[O-] + [H], 109.2
trifluoromethyl: O=C(OCC(F)(F)F)C(O)F, [O]C(F)C(=O)OCC(F)(F)F + [H], 109.2
cyano: N#CCOC(=O)C(O)F, N#CCOC(=O)C([O])F + [H], 109.3
bromo: O=C(OCBr)C(O)F, [O]C(F)C(=O)OCBr + [H], 109.4
carbamoyl: NC(=O)COC(=O)C(O)F, NC(=O)COC(=O)C([O])F + [H], 109.5

Proton affinity:

substituent: molecule, product, proton affinity (kcal/mol)
trifluoromethyl: O=C(O)OCC(F)(F)F, OC(=[OH+])OCC(F)(F)F, 183.4
trifluoromethoxy: O=C(O)OCOC(F)(F)F, OC(=[OH+])OCOC(F)(F)F, 184.8
chloro: O=C(O)OCCl, OC(=[OH+])OCCl, 185.5
difluoromethyl: O=C(O)OCC(F)F, OC(=[OH+])OCC(F)F, 187.4
4-nitrophenyl: O=C(O)OCc1ccc([N+](=O)[O-])cc1, O=[N+]([O-])c1ccc(COC(O)=[OH+])cc1, 189.9
hydroxy: O=C(O)OCO, OCOC(O)=[OH+], 190.2
4-cyanophenyl: N#Cc1ccc(COC(=O)O)cc1, N#Cc1ccc(COC(O)=[OH+])cc1, 190.4
ethynyl: C#CCOC(=O)O, C#CCOC(O)=[OH+], 191.5
4-pyridyl: O=C(O)OCc1ccncc1, OC(=[OH+])OCc1ccncc1, 191.9
methyl: CCOC(=O)O, CCOC(O)=[OH+], 194.3
ethyl: CCCOC(=O)O, CCCOC(O)=[OH+], 195.1
propynyl: CC#CCOC(=O)O, CC#CCOC(O)=[OH+], 195.3
isopropyl: CC(C)COC(=O)O, CC(C)COC(O)=[OH+], 195.8
methoxy: COCOC(=O)O, COCOC(O)=[OH+], 196.1
dihydroxyboryl: O=C(O)OCB(O)O, OB(O)COC(O)=[OH+], 196.6
allyl: C=CCCOC(=O)O, C=CCCOC(O)=[OH+], 196.8
trimethylsilyl: C[Si](C)(C)COC(=O)O, C[Si](C)(C)COC(O)=[OH+], 198.3
4-methylphenyl: Cc1ccc(COC(=O)O)cc1, Cc1ccc(COC(O)=[OH+])cc1, 198.8
carboxymethyl: O=C(O)CCOC(=O)O, O=C(O)CCOC(O)=[OH+], 204.8
2-hydroxyethyl: O=C(O)OCCCO, OCCCOC(O)=[OH+], 205.3